Calculated conformers (isolated molecules, atoms numbered as in the SMILES, hydrogens last, ±0.4 kJ/mol)

CS[C@@H](O)CCC(C)=O

conformer  shape                                                                                                                     relative energy (kJ/mol)
1          C1-S2-C3-O4 59°; S2-C3-O4-H14 82°; S2-C3-C5-C6 -40°; C3-C5-C6-C7 -63°; C5-C6-C7-C8 -179°; hydrogen bond O4-H···O9 1.84 Å  0.0
2          C1-S2-C3-O4 -59°; S2-C3-O4-H14 -49°; S2-C3-C5-C6 59°; C3-C5-C6-C7 -87°; C5-C6-C7-C8 146°                                  3.8
3          C1-S2-C3-O4 64°; S2-C3-O4-H14 48°; S2-C3-C5-C6 -178°; C3-C5-C6-C7 -69°; C5-C6-C7-C8 173°                                  6.0
4          C1-S2-C3-O4 -63°; S2-C3-O4-H14 -51°; S2-C3-C5-C6 180°; C3-C5-C6-C7 -67°; C5-C6-C7-C8 173°                                 7.1
5          C1-S2-C3-O4 62°; S2-C3-O4-H14 57°; S2-C3-C5-C6 56°; C3-C5-C6-C7 61°; C5-C6-C7-C8 -167°                                    7.4

c1ccc(Cc2nc(-c3ccccc3)c[nH]2)cc1

conformer  shape                                                   relative energy (kJ/mol)
1          C3-C4-C5-C6 103°; C4-C5-C6-N7 155°; N7-C8-C9-C10 -179°  0.0
2          C3-C4-C5-C6 73°; C4-C5-C6-N7 -158°; N7-C8-C9-C10 175°   0.1
3          C3-C4-C5-C6 67°; C4-C5-C6-N7 -148°; N7-C8-C9-C10 13°    0.5
4          C3-C4-C5-C6 114°; C4-C5-C6-N7 128°; N7-C8-C9-C10 -178°  1.2

COC(=O)[C@@H]1C[C@@H]1B(O)O

conformer  shape                                                                                                                        relative energy (kJ/mol)
1          C1-O2-C3-O4 0°; O2-C3-C5-C6 -146°; C6-C7-B8-O9 132°; C7-B8-O9-H18 -178°; C7-B8-O10-H19 -9°; hydrogen bond O10-H···O4 1.79 Å  0.0
2          C1-O2-C3-O4 1°; O2-C3-C5-C6 -152°; C6-C7-B8-O9 134°; C7-B8-O9-H18 1°; C7-B8-O10-H19 -9°; hydrogen bond O10-H···O4 1.81 Å     13.1

COC(=O)[C@@H]1C[C@H]1B(O)O

conformer  shape                                                                                    relative energy (kJ/mol)
1          C1-O2-C3-O4 0°; O2-C3-C5-C6 -146°; C6-C7-B8-O9 33°; C7-B8-O9-H18 180°; C7-B8-O10-H19 0°  0.0
2          C1-O2-C3-O4 0°; O2-C3-C5-C6 33°; C6-C7-B8-O9 -144°; C7-B8-O9-H18 0°; C7-B8-O10-H19 1°    20.4